Tautomers, calculated (isolated molecules, 298.15 K, ±0.8 kcal/mol)

tautomer A: tautomer B, ΔH (A to B) (kcal/mol), ΔG (A to B) (kcal/mol)
O=C(Nc1cccc(Cl)c1)Nc1cnccn1: O=C(N=c1cncc[nH]1)Nc1cccc(Cl)c1, 6.3, 6.7
O=C(Nc1cccc(Cl)c1)Nc1cnccn1: OC(=Nc1cccc(Cl)c1)N=c1cncc[nH]1, 20.0, 20.4
O=C(Nc1cccc(Cl)c1)Nc1cnccn1: OC(=Nc1cnccn1)Nc1cccc(Cl)c1, 8.5, 8.9
O=C(Nc1cccc(Cl)c1)Nc1cnccn1: OC(=Nc1cccc(Cl)c1)Nc1cnccn1, 14.5, 14.6
O=C(Nc1cccc2c1NC2)NC1CCCCC1: OC(=Nc1cccc2c1NC2)NC1CCCCC1, 10.9, 10.8
O=C(Nc1cccc2c1NC2)NC1CCCCC1: OC(=NC1CCCCC1)Nc1cccc2c1NC2, 19.7, 19.0
O=C(Nc1cccc2cccnc12)c1cccnc1: OC(=Nc1cccc2cccnc12)c1cccnc1, 11.3, 11.7
O=C(Nc1cccc2nccnc12)c1ccccc1: O=C(N=c1cccc2[nH]ccnc1-2)c1ccccc1, 39.7, 39.5
O=C(Nc1cccc2nccnc12)c1ccccc1: OC(=Nc1cccc2nccnc12)c1ccccc1, 12.3, 12.7
O=C(Nc1cccc2nncnc12)C1CC2NCCC21: OC(Nc1cccc2nncnc12)=C1CC2NCCC12, 24.9, 24.4
O=C(Nc1cccc2nncnc12)C1CC2NCCC21: O=C(N=c1cccc2[nH]ncnc1-2)C1CC2NCCC21, 35.7, 34.7
O=C(Nc1cccc2nncnc12)C1CC2NCCC21: OC(=Nc1cccc2nncnc12)C1CC2NCCC21, 14.5, 14.7
O=C(Nc1cccc2nncnc12)C1CC2NCCC21: OC(N=c1cccc2[nH]ncnc1-2)=C1CC2NCCC12, 45.5, 44.6
O=C(Nc1ccccc1)C(=O)C1(Sc2cnns2)CC1: O=C(C(O)=Nc1ccccc1)C1(Sc2cnns2)CC1, 11.4, 12.1